**Heats of reaction, computed (gas phase, 298.15 K, ±3 kJ/mol)**

reaction	reaction enthalpy (kJ/mol)
Oc1cocc1Br + chlorine (ClCl) ⇌ Oc1coc(Cl)c1Br + hydrogen chloride (Cl)	-109.4
Oc1cocc1Br + chlorine (ClCl) ⇌ Oc1c(Br)coc1Cl + hydrogen chloride (Cl)	-106.6
Oc1cocc1Br + hydrogen chloride (Cl) ⇌ Oc1cocc1Cl + hydrogen bromide (Br)	7.4
Oc1cocc1Br + nitric acid (O[N+](=O)[O-]) ⇌ O=[N+]([O-])c1occ(Br)c1O + water (O)	-123.1
CC(C)c1cccnc1C1CC1 + chlorine (ClCl) ⇌ CC(C)c1cc(Cl)cnc1C1CC1 + hydrogen chloride (Cl)	-121.5
CC(C)c1cccnc1C1CC1 + methane (C) ⇌ ethane (CC) + CCc1cccnc1C1CC1	12.6
CC(C)c1cccnc1C1CC1 + chlorine (ClCl) ⇌ CC(C)c1cccnc1C1(Cl)CC1 + hydrogen chloride (Cl)	-115.0
CC(C)c1cccnc1C1CC1 + hydrogen ([H][H]) ⇌ CCCc1ncccc1C(C)C	-144.3
Nc1cscc1C=O + methanol (CO) ⇌ COC(O)c1cscc1N	-30.8
Nc1cscc1C=O + methylamine (CN) ⇌ CN=Cc1cscc1N + water (O)	-22.2
Nc1cscc1C=O + nitric acid (O[N+](=O)[O-]) ⇌ Nc1csc([N+](=O)[O-])c1C=O + water (O)	-94.9
Nc1cscc1C=O + hydroxylamine (NO) ⇌ Nc1cscc1C=NO + water (O)	-48.5
CN(C)N1CCC(S(C)(=O)=O)C1 + chlorine (ClCl) ⇌ CN(C)N1CCC(S(C)(=O)=O)C1Cl + hydrogen chloride (Cl)	-139.0
CN(C)N1CCC(S(C)(=O)=O)C1 + chlorine (ClCl) ⇌ CN(C)N1CCC(Cl)(S(C)(=O)=O)C1 + hydrogen chloride (Cl)	-112.2